**Computed molecules in contact (gas phase, best geometry found, against the relaxed molecules far apart, machine-learned potential, ±0.1 kcal/mol)**

pair,interaction energy (kcal/mol)
Fc1cccs1 with C#N,-3.4